Conformers (computed, gas phase, atoms numbered as in the SMILES, hydrogens last, ±0.1 kcal/mol):

C[S@@](=O)[C@H]1C=C[C@@H](c2ccccc2)C=C1

| conformer | shape | ΔE (kcal/mol) |
| --- | --- | --- |
| 1 | C1-S2-C4-C5 -59°; C6-C7-C8-C9 -130° | 0.00 |
| 2 | C1-S2-C4-C5 63°; C6-C7-C8-C9 66° | 0.55 |

C[S@@](=O)C1C=CCC=C1

| conformer | shape | ΔE (kcal/mol) |
| --- | --- | --- |
| 1 | C1-S2-C4-C5 69° | 0.00 |
| 2 | C1-S2-C4-C5 64° | 1.18 |
| 3 | C1-S2-C4-C5 -179° | 1.74 |

19
C[S@@](=O)C1C=CCC=C1 conformer 1, 0.00 kcal/mol
C 0.124 -2.116 0.623
S -0.524 -1.956 -1.042
O -1.957 -2.334 -0.979
C -0.481 -0.109 -1.159
C 0.932 0.367 -1.207
C 1.444 1.201 -0.300
C 0.659 1.757 0.846
C -0.779 1.340 0.830
C -1.296 0.510 -0.077
H -0.536 -1.593 1.312
H 0.136 -3.180 0.840
H 1.133 -1.710 0.659
H -0.969 0.025 -2.129
H 1.550 0.007 -2.020
H 2.478 1.510 -0.390
H 1.121 1.449 1.791
H 0.729 2.849 0.843
H -1.421 1.751 1.598
H -2.341 0.231 -0.039

19
C[S@@](=O)C1C=CCC=C1 conformer 2, 1.18 kcal/mol
C -0.233 -0.604 -2.798
S 0.286 0.747 -1.730
O -0.411 1.954 -2.235
C -0.646 0.220 -0.225
C -0.155 -1.096 0.278
C 0.569 -1.218 1.393
C 0.929 -0.064 2.273
C 0.236 1.202 1.878
C -0.487 1.330 0.765
H 0.127 -0.354 -3.793
H 0.216 -1.537 -2.466
H -1.320 -0.659 -2.799
H -1.677 0.165 -0.586
H -0.409 -1.980 -0.293
H 0.899 -2.202 1.702
H 0.689 -0.311 3.312
H 2.013 0.088 2.260
H 0.331 2.049 2.546
H -0.958 2.271 0.517

19
C[S@@](=O)C1C=CCC=C1 conformer 3, 1.74 kcal/mol
C 1.408 2.272 0.867
S 1.075 1.403 -0.671
O 2.001 0.249 -0.704
C -0.607 0.742 -0.219
C -1.042 -0.048 -1.412
C -0.913 -1.374 -1.457
C -0.396 -2.179 -0.306
C -0.399 -1.406 0.975
C -0.535 -0.080 1.021
H 1.498 1.539 1.665
H 0.612 2.988 1.069
H 2.352 2.793 0.733
H -1.215 1.641 -0.089
H -1.411 0.499 -2.269
H -1.195 -1.907 -2.356
H 0.623 -2.513 -0.527
H -0.992 -3.088 -0.190
H -0.309 -1.964 1.898
H -0.556 0.432 1.973

CS[C@H]1C=C[C@@H](B(O)O)C=C1

| conformer | shape | ΔE (kcal/mol) |
| --- | --- | --- |
| 1 | C1-S2-C3-C4 58°; C5-C6-B7-O8 59°; C6-B7-O8-H19 1°; C6-B7-O9-H20 -180° | 0.00 |
| 2 | C1-S2-C3-C4 -62°; C5-C6-B7-O8 19°; C6-B7-O8-H19 0°; C6-B7-O9-H20 -177° | 1.15 |
| 3 | C1-S2-C3-C4 59°; C5-C6-B7-O8 -121°; C6-B7-O8-H19 0°; C6-B7-O9-H20 1° | 3.06 |
| 4 | C1-S2-C3-C4 -63°; C5-C6-B7-O8 -23°; C6-B7-O8-H19 -178°; C6-B7-O9-H20 177° | 4.68 |

CS[C@H]1C=C[C@H](B(O)O)C=C1

| conformer | shape | ΔE (kcal/mol) |
| --- | --- | --- |
| 1 | C1-S2-C3-C4 -63°; C5-C6-B7-O8 155°; C6-B7-O8-H19 176°; C6-B7-O9-H20 1° | 0.00 |
| 2 | C1-S2-C3-C4 76°; C5-C6-B7-O8 -25°; C6-B7-O8-H19 2°; C6-B7-O9-H20 176° | 2.57 |
| 3 | C1-S2-C3-C4 161°; C5-C6-B7-O8 157°; C6-B7-O8-H19 176°; C6-B7-O9-H20 2° | 2.59 |
| 4 | C1-S2-C3-C4 -62°; C5-C6-B7-O8 -156°; C6-B7-O8-H19 -178°; C6-B7-O9-H20 177° | 3.97 |

CS[C@H]1C=C[C@@H](C(F)F)C=C1

| conformer | shape | ΔE (kcal/mol) |
| --- | --- | --- |
| 1 | C1-S2-C3-C4 -63°; C5-C6-C7-F8 -59° | 0.00 |
| 2 | C1-S2-C3-C4 70°; C5-C6-C7-F8 -59° | 2.31 |
| 3 | C1-S2-C3-C4 76°; C5-C6-C7-F8 58° | 4.19 |

CS[C@H]1C=C[C@@H](CN)C=C1

| conformer | shape | ΔE (kcal/mol) |
| --- | --- | --- |
| 1 | C1-S2-C3-C4 -64°; C5-C6-C7-N8 63°; C6-C7-N8-H20 59° | 0.00 |
| 2 | C1-S2-C3-C4 -62°; C5-C6-C7-N8 -64°; C6-C7-N8-H20 170° | 0.50 |
| 3 | C1-S2-C3-C4 -63°; C5-C6-C7-N8 -62°; C6-C7-N8-H20 -56° | 0.55 |
| 4 | C1-S2-C3-C4 -66°; C5-C6-C7-N8 60°; C6-C7-N8-H20 61° | 0.57 |
| 5 | C1-S2-C3-C4 72°; C5-C6-C7-N8 63°; C6-C7-N8-H20 61° | 1.06 |